**Conformers (calculated, isolated molecules, atoms numbered as in the SMILES, hydrogens last, from a machine-learned potential, ±0.4 kJ/mol)**

O=C(C/C=N\O)Nc1ccc2nncc(S(=O)(=O)C[N+](=O)[O-])c2c1:

conformer: shape | energy above the lowest (kJ/mol)
1: O1-C2-C3-C4 122°; C2-C3-C4-N5 85°; C4-N5-O6-H28 -177°; O1-C2-N7-C8 0°; C2-N7-C8-C9 10°; hydrogen bond N7-H···O6 1.89 Å | 0.00
2: O1-C2-C3-C4 116°; C2-C3-C4-N5 89°; C4-N5-O6-H28 175°; O1-C2-N7-C8 -2°; C2-N7-C8-C9 -180°; hydrogen bond N7-H···O6 2.02 Å | 4.60
3: O1-C2-C3-C4 8°; C2-C3-C4-N5 177°; C4-N5-O6-H28 -180°; O1-C2-N7-C8 1°; C2-N7-C8-C9 6° | 8.97
4: O1-C2-C3-C4 -12°; C2-C3-C4-N5 180°; C4-N5-O6-H28 -180°; O1-C2-N7-C8 0°; C2-N7-C8-C9 2° | 9.06
5: O1-C2-C3-C4 -110°; C2-C3-C4-N5 -88°; C4-N5-O6-H28 -174°; O1-C2-N7-C8 6°; C2-N7-C8-C9 153°; hydrogen bond N7-H···O6 2.01 Å | 11.79

O=C(C/C=N/O)Nc1cncc(CN[C@@]23CCC[C@H]2CNCC3)c1:

1: O1-C2-C3-C4 117°; C2-C3-C4-N5 12°; C4-N5-O6-H28 175°; O1-C2-N7-C8 -24°; C2-N7-C8-C9 36°; N14 on C15 axial; C16 on C15 equatorial; C18 on C19 equatorial; hydrogen bond O6-H···N21 1.79 Å | 0.00
2: O1-C2-C3-C4 -138°; C2-C3-C4-N5 -98°; C4-N5-O6-H28 177°; O1-C2-N7-C8 -2°; C2-N7-C8-C9 -180°; N14 on C15 axial; C16 on C15 equatorial; C18 on C19 equatorial | 30.98
3: O1-C2-C3-C4 60°; C2-C3-C4-N5 125°; C4-N5-O6-H28 180°; O1-C2-N7-C8 1°; C2-N7-C8-C9 2°; N14 on C15 axial; C16 on C15 equatorial; C18 on C19 equatorial | 33.85
4: O1-C2-C3-C4 -78°; C2-C3-C4-N5 -117°; C4-N5-O6-H28 179°; O1-C2-N7-C8 -1°; C2-N7-C8-C9 -175°; N14 on C15 axial; C16 on C15 equatorial; C18 on C19 equatorial | 34.84

O=C(C/C=N\O)Nc1cncc(CN[C@@]23CCC[C@@H]2CNCC3)c1:

1: O1-C2-C3-C4 -116°; C2-C3-C4-N5 -89°; C4-N5-O6-H28 -177°; O1-C2-N7-C8 0°; C2-N7-C8-C9 -173°; N14 on C15 equatorial; C16 on C15 axial; C18 on C19 equatorial; hydrogen bond N7-H···O6 2.03 Å | 0.00
2: O1-C2-C3-C4 115°; C2-C3-C4-N5 89°; C4-N5-O6-H28 177°; O1-C2-N7-C8 -2°; C2-N7-C8-C9 4°; N14 on C15 axial; C16 on C15 equatorial; C18 on C19 axial; hydrogen bond N7-H···O6 2.02 Å | 2.73
3: O1-C2-C3-C4 8°; C2-C3-C4-N5 179°; C4-N5-O6-H28 180°; O1-C2-N7-C8 2°; C2-N7-C8-C9 178°; N14 on C15 axial; C16 on C15 equatorial; C18 on C19 axial | 14.56
4: O1-C2-C3-C4 20°; C2-C3-C4-N5 174°; C4-N5-O6-H28 -180°; O1-C2-N7-C8 -4°; C2-N7-C8-C9 -159°; N14 on C15 axial; C16 on C15 equatorial; C18 on C19 axial | 17.67
5: O1-C2-C3-C4 111°; C2-C3-C4-N5 89°; C4-N5-O6-H28 177°; O1-C2-N7-C8 -6°; C2-N7-C8-C9 5°; hydrogen bond N7-H···O6 2.03 Å | 18.74

O=C(C/C=N\O)Nc1cncc(CN[C@@]23CCC[C@H]2CNCC3)c1:

1: O1-C2-C3-C4 114°; C2-C3-C4-N5 89°; C4-N5-O6-H28 177°; O1-C2-N7-C8 -2°; C2-N7-C8-C9 -176°; N14 on C15 axial; C16 on C15 equatorial; C18 on C19 equatorial; hydrogen bond N7-H···O6 2.03 Å | 0.00
2: O1-C2-C3-C4 -11°; C2-C3-C4-N5 -177°; C4-N5-O6-H28 -180°; O1-C2-N7-C8 0°; C2-N7-C8-C9 -3°; N14 on C15 axial; C16 on C15 equatorial; C18 on C19 equatorial | 11.06
3: O1-C2-C3-C4 114°; C2-C3-C4-N5 89°; C4-N5-O6-H28 176°; O1-C2-N7-C8 -3°; C2-N7-C8-C9 2°; N14 on C15 axial; C16 on C15 equatorial; C18 on C19 equatorial; hydrogen bond N7-H···O6 2.04 Å | 11.74
4: O1-C2-C3-C4 113°; C2-C3-C4-N5 89°; C4-N5-O6-H28 176°; O1-C2-N7-C8 -4°; C2-N7-C8-C9 -168°; hydrogen bond N7-H···O6 2.04 Å; hydrogen bond N14-H···N21 2.23 Å | 16.90

O=C(C/C=N\O)c1ncsn1:

1: O1-C2-C3-C4 -3°; C2-C3-C4-N5 -179°; C4-N5-O6-H15 180°; O1-C2-C7-N8 0° | 0.00
2: O1-C2-C3-C4 0°; C2-C3-C4-N5 179°; C4-N5-O6-H15 -180°; O1-C2-C7-N8 177° | 1.72
3: O1-C2-C3-C4 138°; C2-C3-C4-N5 -55°; C4-N5-O6-H15 179°; O1-C2-C7-N8 -20° | 4.79
4: O1-C2-C3-C4 138°; C2-C3-C4-N5 -58°; C4-N5-O6-H15 179°; O1-C2-C7-N8 157° | 6.14

O=C(C/C=N\c1ccnnc1Br)Nc1cc(C(F)F)oc1CO:

1: O1-C2-C3-C4 59°; C2-C3-C4-N5 41°; C4-N5-C6-C7 -106°; O1-C2-N13-C14 -8°; C2-N13-C14-C15 13°; hydrogen bond N13-H···O23 2.16 Å; hydrogen bond O23-H···N10 2.03 Å | 0.00
2: O1-C2-C3-C4 -65°; C2-C3-C4-N5 -105°; C4-N5-C6-C7 -93°; O1-C2-N13-C14 9°; C2-N13-C14-C15 -24°; hydrogen bond N13-H···O23 2.07 Å; hydrogen bond O23-H···N10 2.06 Å | 7.73
3: O1-C2-C3-C4 64°; C2-C3-C4-N5 106°; C4-N5-C6-C7 94°; O1-C2-N13-C14 -8°; C2-N13-C14-C15 25°; hydrogen bond N13-H···O23 2.07 Å; hydrogen bond O23-H···N10 2.05 Å | 8.87
4: O1-C2-C3-C4 68°; C2-C3-C4-N5 90°; C4-N5-C6-C7 86°; O1-C2-N13-C14 -6°; C2-N13-C14-C15 15°; hydrogen bond N13-H···O23 2.19 Å | 22.91
5: O1-C2-C3-C4 108°; C2-C3-C4-N5 144°; C4-N5-C6-C7 102°; O1-C2-N13-C14 0°; C2-N13-C14-C15 20° | 26.25